# Bond dissociation enthalpy by substituent (calculated, gas phase, 298.15 K, machine-learned potential, ±0.5 kcal/mol)

substituent: molecule, product, bond dissociation enthalpy (kcal/mol)
hydroxy: CN(C)N1CCOC(O)C1, CN(C)N1[CH]C(O)OCC1 + [H], 93.7
methoxy: COC1CN(N(C)C)CCO1, COC1[CH]N(N(C)C)CCO1 + [H], 94.6
phenyl: CN(C)N1CCOC(c2ccccc2)C1, CN(C)N1[CH]C(c2ccccc2)OCC1 + [H], 91.3
tert-butyl: CN(C)N1CCOC(C(C)(C)C)C1, CN(C)N1[CH]C(C(C)(C)C)OCC1 + [H], 92.4
aminomethyl: CN(C)N1CCOC(CN)C1, CN(C)N1[CH]C(CN)OCC1 + [H], 92.9
carboxy: CN(C)N1CCOC(C(=O)O)C1, CN(C)N1[CH]C(C(=O)O)OCC1 + [H], 93.2
methylthio: CSC1CN(N(C)C)CCO1, CSC1[CH]N(N(C)C)CCO1 + [H], 92.9
ethynyl: C#CC1CN(N(C)C)CCO1, C#CC1[CH]N(N(C)C)CCO1 + [H], 92.8
methoxycarbonyl: COC(=O)C1CN(N(C)C)CCO1, COC(=O)C1[CH]N(N(C)C)CCO1 + [H], 93.0
formyl: CN(C)N1CCOC(C=O)C1, CN(C)N1[CH]C(C=O)OCC1 + [H], 92.9
carbamoyl: CN(C)N1CCOC(C(N)=O)C1, CN(C)N1[CH]C(C(N)=O)OCC1 + [H], 93.2
H: CN(C)N1CCOCC1, CN(C)N1[CH]COCC1 + [H], 93.1
acetyl: CC(=O)C1CN(N(C)C)CCO1, CC(=O)C1[CH]N(N(C)C)CCO1 + [H], 92.8
trifluoromethyl: CN(C)N1CCOC(C(F)(F)F)C1, CN(C)N1[CH]C(C(F)(F)F)OCC1 + [H], 93.3
amino: CN(C)N1CCOC(N)C1, CN(C)N1[CH]C(N)OCC1 + [H], 92.7
ethyl: CCC1CN(N(C)C)CCO1, CCC1[CH]N(N(C)C)CCO1 + [H], 93.1
nitro: CN(C)N1CCOC([N+](=O)[O-])C1, CN(C)N1[CH]C([N+](=O)[O-])OCC1 + [H], 91.2
vinyl: C=CC1CN(N(C)C)CCO1, C=CC1[CH]N(N(C)C)CCO1 + [H], 93.7
dimethylamino: CN(C)C1CN(N(C)C)CCO1, CN(C)C1[CH]N(N(C)C)CCO1 + [H], 91.8
isopropyl: CC(C)C1CN(N(C)C)CCO1, CC(C)C1[CH]N(N(C)C)CCO1 + [H], 93.1

4-nitrophenyl: CCC(=O)Cc1ccc([N+](=O)[O-])cc1, CCC(=O)[CH]c1ccc([N+](=O)[O-])cc1 + [H], 84.1
methylsulfonyl: CCC(=O)CS(C)(=O)=O, CCC(=O)[CH]S(C)(=O)=O + [H], 99.4
acetoxy: CCC(=O)COC(C)=O, CCC(=O)[CH]OC(C)=O + [H], 90.8
methyl: CCC(=O)CC, C[CH]C(=O)CC + [H], 91.4
carboxy: CCC(=O)CC(=O)O, CCC(=O)[CH]C(=O)O + [H], 91.1
fluoro: CCC(=O)CF, CCC(=O)[CH]F + [H], 91.2
hydroxy: CCC(=O)CO, CCC(=O)[CH]O + [H], 81.3
trifluoromethyl: CCC(=O)CC(F)(F)F, CCC(=O)[CH]C(F)(F)F + [H], 98.6
vinyl: C=CCC(=O)CC, C=C[CH]C(=O)CC + [H], 80.5
H: 2-butanone (CCC(C)=O), [CH2]C(=O)CC + [H], 96.4
cyanomethyl: CCC(=O)CCC#N, CCC(=O)[CH]CC#N + [H], 94.1
acetamido: CCC(=O)CNC(C)=O, CCC(=O)[CH]NC(C)=O + [H], 81.8